Computed enthalpies of isomers of C7H4O2 (gas phase, 298.15 K, machine-learned potential, ±1.7 kJ/mol)

isomer,ΔH relative to the lowest isomer listed (kJ/mol)
C#CC(=O)C(=O)C#CC,147.3
C#Cc1ccc(C=O)o1,1.2
C#Cc1cc(=O)cco1,0.0
C#Cc1cocc1C=O,7.8
C#CCC(=O)C(=O)C#C,156.7
C#CC(=O)CC(=O)C#C,152.0